Loss of water by substituent (calculated, isolated molecules, 298.15 K, machine-learned potential, ±0.6 kcal/mol)

substituent        molecule                        product                           reaction enthalpy (kcal/mol)
silyl              CC(O)(O)[SiH3]                  C=C(O)[SiH3] + O                  11.9
carboxy            CC(O)(O)C(=O)O                  C=C(O)C(=O)O + O                  12.1
acetyl             CC(=O)C(C)(O)O                  C=C(O)C(C)=O + O                  12.3
2-furyl            CC(O)(O)c1ccco1                 C=C(O)c1ccco1 + O                 13.5
trimethylsilyl     CC(O)(O)[Si](C)(C)C             C=C(O)[Si](C)(C)C + O             13.6
isopropenyl        C=C(C)C(C)(O)O                  C=C(C)C(=C)O + O                  13.6
dimethylphosphino  CP(C)C(C)(O)O                   C=C(O)P(C)C + O                   14.3
2-thienyl          CC(O)(O)c1cccs1                 C=C(O)c1cccs1 + O                 14.6
4-methylphenyl     Cc1ccc(C(C)(O)O)cc1             C=C(O)c1ccc(C)cc1 + O             15.2
4-nitrophenyl      CC(O)(O)c1ccc([N+](=O)[O-])cc1  C=C(O)c1ccc([N+](=O)[O-])cc1 + O  15.4
4-cyanophenyl      CC(O)(O)c1ccc(C#N)cc1           C=C(O)c1ccc(C#N)cc1 + O           15.4
4-fluorophenyl     CC(O)(O)c1ccc(F)cc1             C=C(O)c1ccc(F)cc1 + O             15.4
tert-butyl         CC(C)(C)C(C)(O)O                C=C(O)C(C)(C)C + O                15.9
dimethylamino      CN(C)C(C)(O)O                   C=C(O)N(C)C + O                   16.2
acetamido          CC(=O)NC(C)(O)O                 C=C(O)NC(C)=O + O                 17.9
methylsulfinyl     CS(=O)C(C)(O)O                  C=C(O)S(C)=O + O                  18.4
nitro              CC(O)(O)[N+](=O)[O-]            C=C(O)[N+](=O)[O-] + O            19.6
hydroxy            CC(O)(O)O                       C=C(O)O + O                       20.8
bromo              CC(O)(O)Br                      C=C(O)Br + O                      20.8
acetoxy            CC(=O)OC(C)(O)O                 C=C(O)OC(C)=O + O                 25.4